Electron affinities of radicals, computed (gas phase, 298.15 K, from a machine-learned potential, ±0.5 kcal/mol)

radical,anion,electron affinity (kcal/mol)
N#C[C]1CNCCO1,N#C[C-]1CNCCO1,31.4
N#CC1C[N]CCO1,N#CC1C[N-]CCO1,36.5
[NH]c1ccc(C(N)=O)cc1,[NH-]c1ccc(C(N)=O)cc1,51.6
[NH]C(=O)c1ccc(N)cc1,[NH-]C(=O)c1ccc(N)cc1,66.3
C=CCC([O])(C#N)CC,C=CCC([O-])(C#N)CC,69.1